**Calculated proton affinities (gas phase, 298.15 K, ±0.5 kcal/mol)**

C#Cc1nc(C(N)=O)cs1

ion formed: atom; proton affinity (kcal/mol)
- C#Cc1[nH+]c(C(N)=O)cs1: N; 214.0
- C#Cc1nc(C(N)=[OH+])cs1: O; 211.7

O=CCC1CNC(OC(F)(F)F)N1

- O=CCC1C[NH2+]C(OC(F)(F)F)N1: N; 221.5
- O=CCC1CNC(OC(F)(F)F)[NH2+]1: N; 216.8

OCC(F)Cl

- [OH2+]CC(F)Cl: O; 176.7

CS(=O)(=O)c1cc(N)cc(CO)n1

- CS(=O)(=O)c1cc(N)cc(CO)[nH+]1: N; 229.7
- CS(=O)(=O)c1cc([NH3+])cc(CO)n1: N; 197.3